# Calculated reaction enthalpies from bond strengths (gas phase, 298.15 K, bond dissociation enthalpies in kcal/mol, from a machine-learned potential, ±0.5 kcal/mol)

CC(=O)Oc1ccncc1 + hydrogen chloride (Cl) → O=C(CCl)Oc1ccncc1 + hydrogen ([H][H]); broken C-H in CC(=O)Oc1ccncc1 98.5, Cl-H in hydrogen chloride (Cl) 103.0; formed C-Cl in O=C(CCl)Oc1ccncc1 75.6, H-H in hydrogen ([H][H]) 104.1; ΔH 201.5 - 179.7 = 21.8 kcal/mol

CC(=O)c1cc(C)ccn1 + water (O) → CC(=O)c1cc(O)ccn1 + methane (C); broken C-C in CC(=O)c1cc(C)ccn1 103.7, O-H in water (O) 118.6; formed C-O in CC(=O)c1cc(O)ccn1 113.1, C-H in methane (C) 104.7; ΔH 222.3 - 217.8 = 4.5 kcal/mol

CC(=O)c1cc(CN)ccn1 + methane (C) → ethylamine (CCN) + 2-acetylpyridine (CC(=O)c1ccccn1); broken C-C in CC(=O)c1cc(CN)ccn1 95.7, C-H in methane (C) 104.7; formed C-C in ethylamine (CCN) 82.5, C-H in 2-acetylpyridine (CC(=O)c1ccccn1) 112.1; ΔH 200.4 - 194.6 = 5.8 kcal/mol

CC(=O)c1cc(N)ccn1 + hydrogen bromide (Br) → bromomethane (CBr) + Nc1ccnc(C=O)c1; broken C-C in CC(=O)c1cc(N)ccn1 88.6, Br-H in hydrogen bromide (Br) 87.2; formed C-Br in bromomethane (CBr) 70.2, C-H in Nc1ccnc(C=O)c1 93.5; ΔH 175.8 - 163.7 = 12.1 kcal/mol